Bonds broken and formed (computed, gas phase, 298.15 K, bond dissociation enthalpies in kcal/mol, machine-learned potential, ±0.6 kcal/mol):

CC(C)(C)c1cnccc1S(C)(=O)=O + hydrogen ([H][H]) -> CC(C)c1cnccc1S(C)(=O)=O + methane (C): ΔH -18.5 kcal/mol
  broken: C-C in CC(C)(C)c1cnccc1S(C)(=O)=O 74.3, H-H in hydrogen ([H][H]) 104.1
  formed: C-H in CC(C)c1cnccc1S(C)(=O)=O 92.2, C-H in methane (C) 104.7